Distorted molecules: calculated positions (Å) and forces (eV/Å, ±0.009); atoms in the order of the SMILES, hydrogens last

CSC[C@H](F)C(C)=O

Energy above the relaxed shape: 2.87 eV

Positions:
C1 2.38 0.67 -0.06
S2 1.30 -0.11 1.43
C3 0.57 -1.31 0.47
C4 -0.51 -0.99 -0.46
F5 -0.02 -0.09 -1.53
C6 -1.70 -0.17 0.11
C7 -1.96 1.15 -0.13
O8 -2.26 -0.87 1.01
H9 1.90 1.11 -0.82
H10 2.98 1.54 0.72
H11 3.15 -0.16 -0.29
H12 0.06 -2.00 1.20
H13 1.31 -1.98 -0.10
H14 -1.11 -1.88 -0.85
H15 -0.97 1.79 -0.07
H16 -2.77 1.59 0.28
H17 -2.28 1.29 -1.27

Forces:
C1 4.43 -1.09 7.70
S2 1.76 2.49 -1.76
C3 0.15 -4.16 -0.09
C4 -2.73 2.74 -2.80
F5 -0.16 -1.86 0.70
C6 0.67 -7.02 5.02
C7 2.61 4.69 -5.63
O8 0.42 2.02 -2.14
H9 -2.05 1.36 -2.63
H10 -1.54 -2.39 -2.80
H11 -1.41 1.61 0.06
H12 0.40 0.30 -0.49
H13 -0.90 1.09 0.86
H14 1.62 0.84 -0.16
H15 -2.02 -1.22 0.00
H16 -2.35 1.07 2.41
H17 1.09 -0.47 1.76

C=Cc1ccnc([SiH3])n1

Energy above the relaxed shape: 1.13 eV

Positions:
C1 -2.90 0.60 0.55
C2 -1.80 1.27 0.96
C3 -0.49 0.74 0.51
C4 0.68 1.44 1.00
C5 1.92 0.91 0.59
N6 2.08 -0.15 -0.15
C7 0.95 -0.73 -0.61
Si8 1.16 -2.25 -1.64
N9 -0.28 -0.38 -0.22
H10 -2.91 -0.24 -0.10
H11 -3.79 0.93 0.75
H12 -1.80 2.05 1.56
H13 0.60 2.29 1.59
H14 2.90 1.37 0.92
H15 1.82 -1.85 -2.85
H16 1.87 -3.23 -0.96
H17 -0.18 -2.79 -1.95

Forces:
C1 4.95 -0.41 -0.71
C2 -0.43 -6.25 -4.37
C3 2.93 0.99 1.42
C4 -0.46 -2.93 -2.51
C5 1.24 1.82 1.60
N6 -0.20 -0.56 -1.17
C7 -0.44 0.41 1.68
Si8 -1.63 0.46 -0.76
N9 -1.24 0.66 -0.49
H10 0.69 -0.48 -0.29
H11 -5.36 2.08 1.63
H12 -0.10 3.94 2.90
H13 -0.08 1.62 1.11
H14 -1.52 -0.35 -0.18
H15 0.49 0.13 -0.73
H16 1.09 -1.18 0.93
H17 0.06 0.06 -0.05

CC#C/N=C/C=C/c1ccc([N+](=O)[O-])cc1

Energy above the relaxed shape: 4.84 eV

Positions:
C1 2.24 6.10 2.63
C2 1.96 4.70 2.21
C3 1.63 3.53 2.14
N4 1.33 2.34 1.83
C5 0.73 1.86 0.73
C6 0.31 0.53 0.54
C7 -0.28 0.07 -0.36
C8 -0.60 -1.30 -0.82
C9 -1.52 -1.51 -1.92
C10 -1.80 -2.73 -2.44
C11 -1.31 -3.90 -1.43
N12 -1.65 -5.20 -1.94
O13 -1.28 -6.16 -1.19
O14 -2.40 -5.21 -3.01
C15 -0.47 -3.65 -0.50
C16 -0.28 -2.40 0.00
H17 2.33 6.79 1.70
H18 3.19 6.30 3.21
H19 1.47 6.57 3.08
H20 0.36 2.62 0.09
H21 0.84 -0.16 1.25
H22 -0.65 0.98 -1.06
H23 -1.75 -0.54 -2.54
H24 -2.50 -2.80 -3.17
H25 -0.26 -4.51 0.06
H26 0.35 -2.36 0.80

Forces:
C1 3.26 0.06 -3.36
C2 0.37 2.20 1.35
C3 0.13 1.59 -1.10
N4 -1.32 -5.08 -1.75
C5 0.69 3.27 3.36
C6 9.49 2.21 12.50
C7 -8.56 -2.10 -13.68
C8 -1.30 -0.76 1.99
C9 1.74 2.63 -1.50
C10 2.55 -1.72 6.45
C11 -4.56 2.87 -9.34
N12 -1.17 -1.64 0.03
O13 -1.30 1.65 -2.73
O14 2.53 -1.02 3.41
C15 0.62 -0.86 3.47
C16 0.07 2.44 -3.42
H17 0.15 -1.39 1.18
H18 -1.00 -0.70 -0.47
H19 -2.60 0.82 1.93
H20 -0.36 0.63 -1.30
H21 -0.64 0.55 -0.13
H22 0.29 -2.40 0.72
H23 0.05 -1.84 1.25
H24 -1.73 -0.94 -2.30
H25 1.09 -1.21 1.04
H26 1.53 0.74 2.39

Nc1ccc(CCCc2ccncc2)cc1

Energy above the relaxed shape: 6.56 eV

Positions:
N1 1.48 -2.74 3.87
C2 1.44 -1.76 2.87
C3 0.39 -0.83 2.71
C4 0.20 0.22 1.70
C5 1.29 0.26 0.65
C6 1.19 1.39 -0.46
C7 1.30 0.69 -1.76
C8 0.08 -0.33 -1.96
C9 -1.50 0.40 -1.73
C10 -2.31 -0.08 -0.73
C11 -3.47 0.49 -0.67
N12 -4.01 1.68 -1.42
C13 -2.99 2.05 -2.40
C14 -1.83 1.30 -2.53
C15 2.41 -0.54 0.80
C16 2.55 -1.44 1.80
H17 2.57 -3.05 4.01
H18 0.98 -2.36 4.60
H19 -0.45 -1.01 3.35
H20 -0.81 0.90 1.56
H21 2.08 1.91 -0.39
H22 0.25 2.00 -0.20
H23 2.20 0.13 -2.04
H24 1.18 1.60 -2.52
H25 0.07 -0.71 -3.10
H26 0.11 -1.17 -1.32
H27 -2.08 -1.00 -0.13
H28 -4.25 0.27 0.24
H29 -3.28 2.80 -2.99
H30 -1.22 1.67 -3.37
H31 3.21 -0.53 0.17
H32 3.29 -2.44 1.78

Forces:
N1 4.65 -0.99 -3.33
C2 2.17 3.44 -4.22
C3 -1.41 0.36 -0.16
C4 1.84 -1.18 -1.88
C5 -3.70 3.00 2.26
C6 -0.68 -2.67 2.90
C7 -3.58 1.14 -3.40
C8 -2.18 2.23 -3.05
C9 7.38 -7.20 2.99
C10 2.58 -2.93 0.48
C11 -8.37 4.80 2.34
N12 5.42 -2.32 -1.08
C13 -3.65 -4.18 5.43
C14 -1.35 7.06 -5.98
C15 -1.48 -0.44 1.33
C16 -1.26 -6.16 4.26
H17 -4.00 1.12 0.29
H18 -0.61 0.37 2.68
H19 -0.26 0.30 0.31
H20 2.90 -2.02 0.68
H21 1.32 1.81 0.56
H22 1.53 -0.93 -1.07
H23 0.12 0.44 0.69
H24 0.30 -2.24 0.88
H25 0.03 0.72 2.48
H26 0.26 -0.81 0.74
H27 -0.06 1.27 -0.51
H28 1.89 0.13 -2.48
H29 -0.74 2.85 -2.29
H30 0.24 -0.60 0.59
H31 1.93 0.43 -2.19
H32 -1.21 3.24 -0.25

O=C1CC[C@H]1O

Energy above the relaxed shape: 0.63 eV

Positions:
O1 0.80 -1.33 -1.50
C2 0.12 -0.59 -0.90
C3 -1.23 -0.47 -0.26
C4 -0.47 0.27 0.90
C5 0.68 0.55 -0.14
O6 2.01 0.62 0.35
H7 -1.94 0.22 -0.86
H8 -1.73 -1.37 0.06
H9 -0.99 1.18 1.39
H10 -0.18 -0.34 1.68
H11 0.43 1.55 -0.62
H12 2.38 -0.24 0.03

Forces:
O1 0.84 -3.08 -2.01
C2 0.47 1.97 0.90
C3 -1.66 0.93 -0.03
C4 -1.55 3.09 -1.05
C5 -0.40 3.47 2.15
O6 -0.68 -1.75 -1.43
H7 1.23 -1.22 1.07
H8 -0.20 -0.26 -0.38
H9 0.89 -1.42 -1.12
H10 0.65 -1.49 1.15
H11 0.27 -1.14 0.29
H12 0.14 0.88 0.45

C#CCC(=N)Cc1ccc([N+](=O)[O-])cc1

Energy above the relaxed shape: 0.81 eV

Positions:
C1 -2.32 2.96 2.83
C2 -2.22 2.13 1.91
C3 -2.02 1.21 0.85
C4 -1.18 1.81 -0.29
N5 -0.73 2.94 -0.41
C6 -0.96 0.88 -1.44
C7 0.09 -0.23 -1.04
C8 1.38 0.17 -0.67
C9 2.32 -0.82 -0.26
C10 1.97 -2.10 -0.20
N11 2.94 -3.09 0.20
O12 2.56 -4.28 0.21
O13 4.06 -2.72 0.48
C14 0.68 -2.55 -0.56
C15 -0.28 -1.56 -0.95
H16 -2.48 3.62 3.62
H17 -2.99 0.91 0.44
H18 -1.57 0.31 1.20
H19 -0.94 3.48 0.48
H20 -1.82 0.31 -1.79
H21 -0.56 1.36 -2.21
H22 1.64 1.22 -0.70
H23 3.32 -0.50 -0.02
H24 0.44 -3.57 -0.53
H25 -1.27 -1.88 -1.24

Forces:
C1 0.30 -2.75 -3.09
C2 -0.35 2.88 3.53
C3 -0.40 0.56 -1.09
C4 -1.87 -3.90 -0.75
N5 1.02 4.34 1.74
C6 -0.28 -4.33 3.18
C7 -0.63 1.25 0.30
C8 -0.01 -1.35 0.06
C9 0.00 3.73 -0.44
C10 -1.82 -2.53 -0.35
N11 -0.20 -1.80 -0.14
O12 0.47 1.34 0.10
O13 0.20 0.07 0.15
C14 -0.56 2.59 -0.25
C15 1.71 -1.31 0.24
H16 -0.08 0.56 0.61
H17 0.15 0.10 -0.15
H18 0.65 -0.92 0.34
H19 0.33 -0.37 -1.16
H20 -0.27 0.42 0.27
H21 1.58 2.47 -3.35
H22 0.19 0.09 -0.01
H23 0.25 -0.11 0.16
H24 -0.20 -1.01 0.09
H25 -0.18 -0.02 0.01

CO/C(C)=N\Cc1cccs1

Energy above the relaxed shape: 3.14 eV

Positions:
C1 -0.23 2.76 0.62
O2 0.13 1.72 -0.27
C3 1.28 1.02 -0.05
C4 2.29 1.58 0.89
N5 1.49 -0.07 -0.66
C6 0.43 -0.56 -1.54
C7 -0.60 -1.36 -0.80
C8 -0.75 -2.71 -0.79
C9 -1.81 -3.16 0.04
C10 -2.20 -2.12 0.45
S11 -1.77 -0.62 0.24
H12 0.54 3.54 0.66
H13 -1.14 3.19 0.23
H14 -0.41 2.38 1.63
H15 3.13 0.90 0.93
H16 2.63 2.56 0.55
H17 1.88 1.70 1.89
H18 0.90 -1.24 -2.26
H19 -0.04 0.25 -2.09
H20 -0.11 -3.37 -1.37
H21 -2.09 -4.20 0.17
H22 -3.28 -2.18 1.34

Forces:
C1 -0.03 -0.01 -0.01
O2 -0.10 0.03 0.01
C3 0.08 -0.07 -0.01
C4 0.00 0.02 -0.01
N5 -0.04 0.04 0.02
C6 0.11 -0.23 -0.09
C7 1.54 0.37 -1.24
C8 1.78 -0.19 -1.49
C9 5.28 -9.36 -5.21
C10 -13.50 5.69 11.63
S11 1.87 2.90 -1.25
H12 0.02 0.02 0.00
H13 0.01 0.00 0.01
H14 0.01 0.00 0.01
H15 0.00 -0.01 0.00
H16 0.00 0.01 0.01
H17 0.01 0.00 0.00
H18 0.03 0.05 -0.01
H19 0.00 0.00 -0.01
H20 0.14 0.10 -0.11
H21 -0.21 0.31 0.20
H22 3.02 0.32 -2.47

C/N=C(/Cc1ccc(Cl)cc1)C(N)=O

Energy above the relaxed shape: 5.79 eV

Positions:
C1 -1.86 -2.76 1.67
N2 -0.79 -2.31 0.76
C3 0.01 -1.42 0.91
C4 1.01 -1.10 -0.22
C5 1.06 0.07 -0.93
C6 1.69 1.33 -0.61
C7 1.37 2.43 -1.23
C8 0.55 2.66 -2.16
Cl9 0.08 4.06 -2.94
C10 -0.21 1.31 -2.64
C11 -0.05 0.18 -1.90
C12 0.01 -0.43 1.94
N13 -1.03 0.54 1.87
O14 0.66 -0.28 2.80
H15 -1.65 -3.61 2.03
H16 -2.78 -2.65 1.34
H17 -1.78 -1.94 2.59
H18 2.03 -1.09 0.36
H19 1.19 -2.00 -0.92
H20 2.37 1.25 0.08
H21 1.93 3.30 -0.95
H22 -0.97 1.49 -3.36
H23 -0.69 -0.60 -2.28
H24 -1.01 1.32 2.51
H25 -1.67 0.48 1.12

Forces:
C1 4.46 9.76 2.11
N2 -3.63 -4.89 -1.62
C3 2.15 2.46 -2.63
C4 4.94 -5.49 3.45
C5 -3.80 6.00 -2.98
C6 -3.46 -7.52 -1.90
C7 3.86 5.31 2.16
C8 -6.74 -5.43 -6.02
Cl9 0.22 0.92 -0.13
C10 2.04 4.39 2.43
C11 1.59 1.17 -1.03
C12 -9.94 2.81 -6.78
N13 0.10 -1.47 -1.24
O14 10.45 0.21 11.02
H15 1.53 -6.65 2.48
H16 -4.20 0.30 -2.31
H17 -0.67 -2.19 -1.49
H18 -1.38 -0.43 -0.55
H19 -0.93 0.98 1.09
H20 4.01 0.11 4.01
H21 0.49 0.61 0.63
H22 -0.63 -0.24 -0.72
H23 0.16 -0.99 0.68
H24 0.06 -0.25 -0.23
H25 -0.67 0.51 -0.45